**Computed conformers (isolated molecules, atoms numbered as in the SMILES, hydrogens last, from a machine-learned potential, ±0.1 kcal/mol)**

**N#C[C@@H](CN)Cc1ccc([N+](=O)[O-])cc1**

conformer: shape | ΔE (kcal/mol)
1: C2-C3-C4-N5 64°; C3-C4-N5-H19 173°; C2-C3-C6-C7 177°; C3-C6-C7-C8 97°; C9-C10-N11-O12 -180° | 0.00
2: C2-C3-C4-N5 -177°; C3-C4-N5-H19 74°; C2-C3-C6-C7 -65°; C3-C6-C7-C8 -94°; C9-C10-N11-O12 2° | 0.43
3: C2-C3-C4-N5 61°; C3-C4-N5-H19 170°; C2-C3-C6-C7 63°; C3-C6-C7-C8 91°; C9-C10-N11-O12 180° | 0.68
4: C2-C3-C4-N5 -57°; C3-C4-N5-H19 -59°; C2-C3-C6-C7 63°; C3-C6-C7-C8 88°; C9-C10-N11-O12 -2° | 0.91
5: C2-C3-C4-N5 -171°; C3-C4-N5-H19 82°; C2-C3-C6-C7 67°; C3-C6-C7-C8 88°; C9-C10-N11-O12 -2° | 0.98

**COC(=O)c1ncccc1[N+](=O)[O-]**

1: C1-O2-C3-O4 -3°; O2-C3-C5-N6 80°; C9-C10-N11-O12 15° | 0.00
2: C1-O2-C3-O4 -4°; O2-C3-C5-N6 106°; C9-C10-N11-O12 -16° | 0.05
3: C1-O2-C3-O4 -174°; O2-C3-C5-N6 75°; C9-C10-N11-O12 23° | 5.48

**O=C(Cc1ccc(Cl)cc1)O/N=C/CCl**

1: O1-C2-C3-C4 88°; C2-C3-C4-C5 108°; O1-C2-O11-N12 -1°; C2-O11-N12-C13 -175°; N12-C13-C14-Cl15 122° | 0.00
2: O1-C2-C3-C4 88°; C2-C3-C4-C5 -67°; O1-C2-O11-N12 -3°; C2-O11-N12-C13 179°; N12-C13-C14-Cl15 120° | 0.01
3: O1-C2-C3-C4 97°; C2-C3-C4-C5 -74°; O1-C2-O11-N12 0°; C2-O11-N12-C13 -171°; N12-C13-C14-Cl15 122° | 0.03
4: O1-C2-C3-C4 -95°; C2-C3-C4-C5 -102°; O1-C2-O11-N12 2°; C2-O11-N12-C13 176°; N12-C13-C14-Cl15 120° | 0.10
5: O1-C2-C3-C4 103°; C2-C3-C4-C5 126°; O1-C2-O11-N12 -179°; C2-O11-N12-C13 176°; N12-C13-C14-Cl15 -118° | 0.15